Computed conformers (isolated molecules, atoms numbered as in the SMILES, hydrogens last, ±0.4 kJ/mol)

**Cc1ccc(C(=O)O)nc1/N=C/c1ccnc(N)n1**

conformer: shape, ΔE (kJ/mol)
1: C4-C5-C6-O7 -2°; C5-C6-O8-H25 0°; N9-C10-N11-C12 -36°; N11-C12-C13-C14 -2°; N16-C17-N18-H29 -16°; hydrogen bond O8-H···N9 1.99 Å, 0.00
2: C4-C5-C6-O7 0°; C5-C6-O8-H25 180°; N9-C10-N11-C12 -30°; N11-C12-C13-C14 -4°; N16-C17-N18-H29 -17°, 12.49
3: C4-C5-C6-O7 -3°; C5-C6-O8-H25 0°; N9-C10-N11-C12 -37°; N11-C12-C13-C14 177°; N16-C17-N18-H29 16°; hydrogen bond O8-H···N9 1.98 Å, 13.55

**Cc1ccc(C(=O)O)nc1/N=C\c1ccnc(N)n1**

1: C4-C5-C6-O7 2°; C5-C6-O8-H25 0°; N9-C10-N11-C12 74°; N11-C12-C13-C14 -162°; N16-C17-N18-H29 16°; hydrogen bond O8-H···N9 1.97 Å, 0.00
2: C4-C5-C6-O7 0°; C5-C6-O8-H25 0°; N9-C10-N11-C12 -60°; N11-C12-C13-C14 -33°; N16-C17-N18-H29 166°; hydrogen bond O8-H···N9 1.98 Å, 3.02
3: C4-C5-C6-O7 -1°; C5-C6-O8-H25 -1°; N9-C10-N11-C12 -101°; N11-C12-C13-C14 30°; N16-C17-N18-H29 166°; hydrogen bond O8-H···N9 1.98 Å, 3.46
4: C4-C5-C6-O7 -2°; C5-C6-O8-H25 0°; N9-C10-N11-C12 -104°; N11-C12-C13-C14 35°; N16-C17-N18-H29 15°; hydrogen bond O8-H···N9 1.98 Å, 3.49